Interaction energies, computed (gas phase, molecules kept rigid in the shapes that they have in contact, zero with the same shapes far apart, ±0.004 eV):

C[C@@H](O)[C@@H](O)Cl and CF, H···F:

distance (Å),interaction energy (eV)
1.49,-0.036
1.69,-0.181
1.89,-0.210
2.09,-0.196
2.29,-0.168
2.59,-0.128
2.89,-0.096
3.39,-0.061
3.89,-0.041
4.89,-0.021
5.89,-0.012
7.89,-0.006

C=CC[P@@H]C and c1cc[nH]c1, P···N:

distance (Å),interaction energy (eV)
2.94,-0.113
3.14,-0.210
3.34,-0.231
3.54,-0.218
3.74,-0.192
4.04,-0.149
4.34,-0.112
4.84,-0.068
5.34,-0.042
6.34,-0.017
7.34,-0.009
9.34,-0.003

CC=O and [SiH4], O···Si:

distance (Å),interaction energy (eV)
2.77,-0.040
2.97,-0.081
3.17,-0.089
3.37,-0.083
3.57,-0.072
3.87,-0.053
4.17,-0.038
4.67,-0.022
5.17,-0.013
6.17,-0.005
7.17,-0.002
9.17,-0.001

NC/C=N/CCl and COC=O, Cl···C:

distance (Å),interaction energy (eV)
3.02,-0.160
3.22,-0.233
3.42,-0.251
3.62,-0.240
3.82,-0.218
4.12,-0.178
4.42,-0.142
4.92,-0.094
5.42,-0.063
6.42,-0.030
7.42,-0.016
9.42,-0.006

NC(=O)/C=C/Cl and CBr, H···Br:

distance (Å),interaction energy (eV)
2.22,-0.104
2.42,-0.235
2.62,-0.263
2.82,-0.247
3.02,-0.216
3.32,-0.166
3.62,-0.125
4.12,-0.078
4.62,-0.051
5.62,-0.024
6.62,-0.013
8.62,-0.006

CC(=O)CCN and CF, C···F:

distance (Å),interaction energy (eV)
2.64,-0.115
2.84,-0.189
3.04,-0.206
3.24,-0.196
3.44,-0.175
3.74,-0.139
4.04,-0.108
4.54,-0.069
5.04,-0.046
6.04,-0.022
7.04,-0.012
9.04,-0.005